Reaction enthalpies from bond strengths, computed (gas phase, 298.15 K, bond dissociation enthalpies in kcal/mol, ±0.5 kcal/mol)

CC(C)C=CC(F)(F)F + O (water) → CC(C)O (2-propanol) + C=CC(F)(F)F: ΔH 12.4 kcal/mol
  broken: C-C in CC(C)C=CC(F)(F)F 102.0, O-H in O (water) 118.6
  formed: C-O in CC(C)O (2-propanol) 95.4, C-H in C=CC(F)(F)F 112.8

CCN=CCN + ClCl (chlorine) → Cl (hydrogen chloride) + CCN=CC(N)Cl: ΔH -34.2 kcal/mol
  broken: H-C in CCN=CCN 76.0, Cl-Cl in ClCl (chlorine) 57.8
  formed: H-Cl in Cl (hydrogen chloride) 103.0, C-Cl in CCN=CC(N)Cl 65.0

C=CCCC(=O)Cl + Cl (hydrogen chloride) → C=CCCCl + O=CCl: ΔH 14.4 kcal/mol
  broken: C-C in C=CCCC(=O)Cl 87.5, Cl-H in Cl (hydrogen chloride) 103.0
  formed: C-Cl in C=CCCCl 84.9, C-H in O=CCl 91.2

CC(=O)COC(=O)C(N)Cl + OO (hydrogen peroxide) → CC(=O)O (acetic acid) + NC(Cl)C(=O)OCO: ΔH -77.9 kcal/mol
  broken: C-C in CC(=O)COC(=O)C(N)Cl 82.2, O-O in OO (hydrogen peroxide) 50.1
  formed: C-O in CC(=O)O (acetic acid) 109.3, C-O in NC(Cl)C(=O)OCO 100.9